**Isomers of C11H11NO3, computed (gas phase, 298.15 K, ±0.03 eV)**

isomer,enthalpy above the lowest of these (eV)
CC(C)c1cc2ccc([N+](=O)[O-])cc2o1,3.027
C#CCCOC(=O)OCc1ccncc1,2.182
C=C/C=C(\O)Cc1ccc([N+](=O)[O-])cc1,3.963
CC(=O)[C@@H]1NC(=O)[C@H]1Oc1ccccc1,1.273
CC(=O)O[C@@H](O)Cc1ccc(C#N)cc1,0.000